Computed bond dissociation enthalpies of CSc1ccc2ccc(N)nc2c1 (gas phase, 298.15 K, ±2 kJ/mol):

bond: radicals formed | bond dissociation enthalpy (kJ/mol)
- C-H: CSc1[c]c2nc(N)ccc2cc1 + hydrogen atom, [H] | 478
- C-H: CSc1[c]cc2ccc(N)nc2c1 + hydrogen atom, [H] | 476
- C-H: CSc1ccc2c[c]c(N)nc2c1 + hydrogen atom, [H] | 472
- C-H: CSc1c[c]c2ccc(N)nc2c1 + hydrogen atom, [H] | 471
- C-H: CSc1ccc2[c]cc(N)nc2c1 + hydrogen atom, [H] | 471
- C-N: CSc1ccc2cc[c]nc2c1 + amino radical, [NH2] | 439
- N-H: CSc1ccc2ccc([NH])nc2c1 + hydrogen atom, [H] | 400
- C-H: [CH2]Sc1ccc2ccc(N)nc2c1 + hydrogen atom, [H] | 395
- C-S: C[S] + Nc1ccc2cc[c]cc2n1 | 365
- C-S: methyl radical, [CH3] + Nc1ccc2ccc([S])cc2n1 | 285